# Geometry of CC(=O)N/C=C(\O)CF, C5H8FNO2, computed (isolated molecules, Å, at the energy minimum)

17
C5H8FNO2
H 2.664 2.292 -0.513
C 1.734 2.502 0.012
H -2.008 0.082 -0.505
N -0.108 0.978 -0.381
H 1.118 -1.144 0.628
H 1.985 2.967 0.961
C 1.042 1.195 0.294
H -1.340 -3.300 -0.647
C -0.637 -1.401 -0.013
O 0.585 -1.889 0.264
H -0.419 1.724 -0.977
H 1.136 3.187 -0.584
C -0.975 -0.138 -0.294
O 1.523 0.388 1.088
C -1.656 -2.498 0.020
F -2.899 -2.054 -0.386
H -1.744 -2.892 1.032

Rotational constants (GHz): 4.033, 0.831, 0.711